Bond strengths (computed, isolated molecules, 298.15 K, machine-learned potential, ±0.5 kcal/mol)

**CNc1cnnn1C#N**

bond: radicals formed; bond dissociation enthalpy (kcal/mol)
C-H: CNc1[c]nnn1C#N + [H]; 121.0
C-N: C[NH] + N#Cn1[c]cnn1; 112.5
C-H: [CH2]Nc1cnnn1C#N + [H]; 94.1
C-N: CNC1=CN=N[N]1 + [C]#N; 91.3
N-H: C[N]c1cnnn1C#N + [H]; 87.7
C-N: [CH3] + N#Cn1nncc1[NH]; 71.7

**CNc1cnnnc1**

C-H: CNc1[c]nnnc1 + [H]; 104.8
C-N: C[NH] + [c]1cnnnc1; 102.5
N-H: C[N]c1cnnnc1 + [H]; 93.9
C-H: [CH2]Nc1cnnnc1 + [H]; 92.5
C-N: [CH3] + [NH]c1cnnnc1; 78.5

**CNc1cnoc1**

C-H: CNc1[c]onc1 + [H]; 119.4
C-H: CNc1[c]noc1 + [H]; 117.0
C-N: C[NH] + [c]1cnoc1; 104.8
C-H: [CH2]Nc1cnoc1 + [H]; 92.9
N-H: C[N]c1cnoc1 + [H]; 86.2
C-N: [CH3] + [NH]c1cnoc1; 70.9

**CNc1cnon1**

C-H: CNc1[c]non1 + [H]; 118.9
C-N: C[NH] + [c]1cnon1; 109.1
C-H: [CH2]Nc1cnon1 + [H]; 93.7
N-H: C[N]c1cnon1 + [H]; 91.6
C-N: [CH3] + [NH]c1cnon1; 76.7

**CNc1cnsc1C**

C-H: CNc1[c]nsc1C + [H]; 109.9
C-C: CNc1[c]snc1 + [CH3]; 107.5
C-N: C[NH] + Cc1[c]cns1; 100.7
C-H: [CH2]Nc1cnsc1C + [H]; 92.2
C-H: [CH2]c1sncc1NC + [H]; 85.7
N-H: C[N]c1cnsc1C + [H]; 85.3
C-N: [CH3] + Cc1sncc1[NH]; 69.0

**CNc1coc(CO)n1**

C-H: CNc1[c]oc(CO)n1 + [H]; 115.4
C-C: CNc1co[c]n1 + [CH2]O; 108.3
C-N: C[NH] + OCc1n[c]co1; 108.1
O-H: CNc1coc(C[O])n1 + [H]; 107.8
C-H: [CH2]Nc1coc(CO)n1 + [H]; 92.5
N-H: C[N]c1coc(CO)n1 + [H]; 85.7
C-H: CNc1coc([CH]O)n1 + [H]; 81.0
C-O: [CH2]c1nc(NC)co1 + [OH]; 79.7
C-N: [CH3] + [NH]c1coc(CO)n1; 69.6